Reaction enthalpies from bond strengths, computed (isolated molecules, 298.15 K, bond dissociation enthalpies in kJ/mol, ±2 kJ/mol):

O=[N+]([O-])c1ccc(C2=NOCC2)cc1 + Cl -> O=[N+]([O-])c1ccc(Cl)cc1 + C1=NOCC1
Broken: C-C in O=[N+]([O-])c1ccc(C2=NOCC2)cc1 506.8, Cl-H in Cl 431.1
Formed: C-Cl in O=[N+]([O-])c1ccc(Cl)cc1 404.5, C-H in C1=NOCC1 473.3
ΔH = 937.9 - 877.8 = 60.1 kJ/mol

c1ccc(OC2=NOCC2)cc1 + C -> CC1=NOCC1 + Oc1ccccc1
Broken: C-O in c1ccc(OC2=NOCC2)cc1 343.2, C-H in C 438.0
Formed: C-C in CC1=NOCC1 446.5, O-H in Oc1ccccc1 366.6
ΔH = 781.2 - 813.1 = -31.9 kJ/mol